**Vibrations of CO[C@H]1CCC[C@H]([C@](CCn2cnnn2)([C@@H](F)CS)P(C)C)CC1, C16H30FN4OPS (calculated, gas phase, harmonic)**

Frequencies (harmonic, cm-1): 15, 28, 37, 41, 47, 61, 65, 74, 86, 104, 110, 132, 136, 145, 165, 171, 177, 193, 218, 229, 238, 244, 255, 260, 265, 279, 284, 296, 332, 342, 348, 367, 380, 416, 448, 474, 484, 497, 547, 584, 599, 672, 678, 698, 723, 730, 745, 751, 766, 777, 807, 831, 834, 857, 861, 881, 896, 904, 915, 919, 932, 964, 967, 984, 1001, 1012, 1039, 1044, 1052, 1059, 1067, 1076, 1101, 1107, 1120, 1123, 1129, 1145, 1156, 1166, 1183, 1190, 1197, 1201, 1216, 1234, 1246, 1263, 1277, 1284, 1289, 1306, 1315, 1321, 1325, 1330, 1342, 1343, 1352, 1356, 1361, 1368, 1387, 1390, 1397, 1402, 1410, 1420, 1425, 1462, 1466, 1466, 1471, 1475, 1480, 1485, 1488, 1490, 1494, 1503, 1504, 1509, 1514, 1519, 1526, 1533, 2723, 2952, 2999, 3024, 3027, 3031, 3034, 3036, 3040, 3042, 3046, 3047, 3058, 3060, 3074, 3080, 3086, 3092, 3094, 3095, 3098, 3105, 3112, 3121, 3138, 3140, 3148, 3152, 3161, 3283
Zero-point energy: 289.2 kcal/mol
Entropy at 298.15 K (vibrations below 60 cm^-1 counted as 60): 743.0 J/(mol K)
Rotational constants (GHz): 0.198, 0.148, 0.109